**Computed tautomeric equilibria (gas phase, 298.15 K, ±0.2 to 0.7 kcal/mol)**

tautomer A: tautomer B, ΔH (A to B) (kcal/mol), ΔG (A to B) (kcal/mol), B at equilibrium (%)
- CC(=O)NC=C(C)O: C=C(O)NC=C(C)O, 25.7, 25.6, <1
- CC(=O)NC=C(C)O: C=C(O)CNC(=C)O, 30.1, 30.5, <1
- CC(=O)NC=C(C)O: C=C(O)NCC(C)=O, 18.1, 17.4, <1
- CC(=O)NC=C(C)O: CC(O)=CN=C(C)O, 9.8, 9.3, <1
- CC(=O)NC=C(O)CF: CC(=O)NCC(=O)CF, -4.5, -6.1, >99
- CC(=O)NC=C(O)CF: C=C(O)NC=C(O)CF, 26.4, 25.6, <1
- CC(=O)NC=C(O)CF: C=C(O)NCC(O)=CF, 30.5, 30.4, <1
- CC(=O)NC=C(O)CF: CC(=O)NCC(O)=CF, 4.6, 4.4, <1
- CC(=O)NCC(O)=CC1CCC1: CC(O)=NCC(=O)CC1CCC1, 5.3, 5.8, <1
- CC(=O)NCC(O)=CC1CCC1: CC(O)=NC=C(O)CC1CCC1, 9.0, 8.9, <1
- CC(=O)NCC(O)=CC1CCC1: C=C(O)NCC(O)=CC1CCC1, 27.3, 27.5, <1
- CC(=O)NCC(O)=CC1CCC1: CC(=O)NCC(=O)CC1CCC1, -8.3, -9.4, >99
- CC(=O)NCC(O)=CO: C=C(O)NCC(O)C=O, 23.0, 23.5, <1
- CC(=O)NCC(O)=CO: C=C(O)NCC(O)=CO, 27.8, 28.0, <1
- CC(=O)NCC(O)=CO: CC(O)=NCC(=O)CO, 7.9, 8.4, <1
- CC(=O)NCC(O)=CO: C=C(O)NCC(=O)CO, 19.7, 19.9, <1
- CC(=O)OC=C(O)Cc1ccncc1: C=C(O)OCC(=O)C=C1C=CNC=C1, 25.7, 27.4, <1
- CC(=O)OC=C(O)Cc1ccncc1: C=C(O)OCC(=O)Cc1ccncc1, 17.2, 18.1, <1
- CC(=O)OC=C(O)Cc1ccncc1: CC(=O)OCC(=O)C=C1C=CNC=C1, 1.5, 2.0, 3
- CC(=O)OC=C(O)Cc1ccncc1: CC(=O)OCC(=O)Cc1ccncc1, -8.8, -8.3, >99
- CC(=O)OCC(O)=CC1CCC1: C=C(O)OC=C(O)CC1CCC1, 27.6, 27.7, <1
- CC(=O)OCC(O)=CC1CCC1: C=C(O)OCC(=O)CC1CCC1, 19.2, 19.8, <1
- CC(=O)OCC(O)=CC1CCC1: CC(=O)OC=C(O)CC1CCC1, 1.5, 0.8, 19
- CC(=O)OCC(O)=CC1CCC1: C=C(O)OCC(O)=CC1CCC1, 28.4, 28.3, <1
- CC(C)(C)C=C(O)Cc1ccc(N)cc1: CC(C)(C)CC(O)=Cc1ccc(N)cc1, -3.9, -3.8, >99
- CC(C)(C)C=C(O)Cc1ccc(N)cc1: CC(C)(C)CC(=O)Cc1ccc(N)cc1, -11.5, -11.5, >99
- CC(C)(C)CC(O)=CS(C)(=O)=O: CC(C)(C)C=C(O)CS(C)(=O)=O, 5.8, 5.6, <1
- CC(C)(C)CC(O)=CS(C)(=O)=O: CC(C)(C)CC(=O)CS(C)(=O)=O, -3.8, -4.2, >99
- CC(C)CC(O)=CC(C)(C)C: CC(C)CC(=O)CC(C)(C)C, -12.3, -11.9, >99
- CC(C)CC(O)=CC(C)(C)C: CC(C)C=C(O)CC(C)(C)C, -1.2, -1.2, 88
- CC(C)CC(O)=CC=O: CC(C)CC(=O)CC=O, 4.8, 3.6, <1
- CC(C)CC(O)=CC=O: CC(C)CC(=O)C=CO, 0.0, -0.1, 53
- CC(C)CC(O)=CC=O: CC(C)C=C(O)C=CO, 16.5, 16.0, <1
- CC(C)CC(O)=CC=O: CC(C)C=C(O)CC=O, 13.7, 12.6, <1
- CC(O)=CB(O)O: C=C(O)CB(O)O, 7.3, 7.3, <1
- CC(O)=CB(O)O: CC(=O)CB(O)O, -6.5, -7.0, >99
- CC(O)=CBr: C=C(O)CBr, 3.5, 3.5, <1
- CC(O)=CBr: CC(=O)CBr, -6.6, -7.6, >99